Enthalpies of isomers, calculated (isolated molecules, 298.15 K)

C4H6F3NO2 (±0.02 eV)

isomer,relative enthalpy (eV)
O=C(CC(F)(F)F)NCO,0.000
NCOC(=O)CC(F)(F)F,0.082
COC(=O)[C@@H](N)C(F)(F)F,0.366
O=CN(CO)CC(F)(F)F,0.429
NCC(=O)COC(F)(F)F,0.835
N/C=C\OCOC(F)(F)F,1.442

C8H13NO3 (±0.02 eV)

isomer,relative enthalpy (eV)
CC(=O)NC/C=C/COC(C)=O,0.000
COC(=O)C/C=C\CNC(C)=O,0.061
C=CC/C(=N\CCC(=O)O)OC,0.683
C=CC/C(=N\COC(C)=O)OC,1.006
C=CC/N=C(\COC(C)=O)OC,1.237

C17H23FN4O (±0.014 eV)

isomer,relative enthalpy (eV)
O=C(Nc1ncccn1)[C@@H]1CC[C@H]1N[C@@]12CCC[C@@H]1CC[C@@H]2F,0.000
O=C(Nc1ncccn1)[C@@H]1CC[C@@H]1N[C@]12CCC[C@H]1CC[C@H]2F,0.068
O=C(Nc1ncccn1)[C@@H]1CC[C@@H]1N[C@]12CCC[C@H]1CC[C@@H]2F,0.169
O=C(Nc1ncccn1)[C@@H]1CC[C@@H]1N[C@]12CCC[C@@H]1CC[C@H]2F,0.343

C8H8BrN5 (±0.03 eV)

isomer,relative enthalpy (eV)
C[C@@H](Br)C#Cc1nc(C#N)n(CN)n1,0.000
NNCc1ccc2c(Br)nnnc2c1,0.389

C8H13N (±0.008 eV)

isomer,relative enthalpy (eV)
C=CC[C@@H]1N[C@@H]1C(=C)C,0.000
C=CC[C@@H]1N[C@H]1C(=C)C,0.020

C10H16OS (±0.01 eV)

isomer,relative enthalpy (eV)
C[S@@](=O)[C@@H]1CCC=C1C1CCC1,0.000
C[S@@](=O)[C@H]1CCC=C1C1CCC1,0.022

C11H9NO (±0.02 eV)

isomer,relative enthalpy (eV)
N#Cc1ccc(C/C=C/C=O)cc1,0.000
N#Cc1ccc(/C=C/CC=O)cc1,0.033
C(=C\c1ccco1)/c1ccncc1,0.188
C=C[C@@H](C=O)c1ccc(C#N)cc1,0.233
C#C/C=C\[C@@H](C=O)c1ccncc1,1.842

C8H10FNO2 (±0.01 eV)

isomer,relative enthalpy (eV)
C=CC[C@@H]1C(=O)NC(=O)[C@H]1CF,0.000
C=CC[C@@H]1C(=O)NC(=O)[C@@H]1CF,0.079